# Computed conformers of C#CC/C=N\CC(C)=O (gas phase, atoms numbered as in the SMILES, hydrogens last, ±0.004 eV)

conformer: shape | ΔE (eV)
- 1: C2-C3-C4-N5 132°; C4-N5-C6-C7 73°; N5-C6-C7-C8 158° | 0.000
- 2: C2-C3-C4-N5 -176°; C4-N5-C6-C7 -161°; N5-C6-C7-C8 -25° | 0.012
- 3: C2-C3-C4-N5 102°; C4-N5-C6-C7 90°; N5-C6-C7-C8 68° | 0.042
- 4: C2-C3-C4-N5 85°; C4-N5-C6-C7 -170°; N5-C6-C7-C8 -7° | 0.044